Conformers (computed, isolated molecules, atoms numbered as in the SMILES, hydrogens last, ±0.004 eV)

O=C/C=C/[C@H](O)S:

| conformer | shape | energy above the lowest (eV) |
| --- | --- | --- |
| 1 | O1-C2-C3-C4 -180°; C3-C4-C5-O6 7°; C4-C5-O6-H12 -168°; C4-C5-S7-H13 55° | 0.000 |
| 2 | O1-C2-C3-C4 -180°; C3-C4-C5-O6 1°; C4-C5-O6-H12 -75°; C4-C5-S7-H13 -169° | 0.034 |
| 3 | O1-C2-C3-C4 -180°; C3-C4-C5-O6 -129°; C4-C5-O6-H12 -168°; C4-C5-S7-H13 58° | 0.054 |
| 4 | O1-C2-C3-C4 -1°; C3-C4-C5-O6 7°; C4-C5-O6-H12 -168°; C4-C5-S7-H13 54° | 0.069 |
| 5 | O1-C2-C3-C4 179°; C3-C4-C5-O6 -124°; C4-C5-O6-H12 -74°; C4-C5-S7-H13 -177° | 0.091 |

O=C/C=C\[C@H](O)S:

| conformer | shape | energy above the lowest (eV) |
| --- | --- | --- |
| 1 | O1-C2-C3-C4 6°; C3-C4-C5-O6 35°; C4-C5-O6-H12 -56°; C4-C5-S7-H13 57°; hydrogen bond O6-H···O1 1.78 Å | 0.000 |
| 2 | O1-C2-C3-C4 0°; C3-C4-C5-O6 36°; C4-C5-O6-H12 -55°; C4-C5-S7-H13 -165°; hydrogen bond O6-H···O1 1.76 Å | 0.021 |
| 3 | O1-C2-C3-C4 -8°; C3-C4-C5-O6 -149°; C4-C5-O6-H12 -172°; C4-C5-S7-H13 61° | 0.053 |
| 4 | O1-C2-C3-C4 -12°; C3-C4-C5-O6 -154°; C4-C5-O6-H12 -178°; C4-C5-S7-H13 -85° | 0.054 |
| 5 | O1-C2-C3-C4 177°; C3-C4-C5-O6 12°; C4-C5-O6-H12 -169°; C4-C5-S7-H13 56° | 0.076 |

CSCOC(=O)CS(C)(=O)=O:

| conformer | shape | energy above the lowest (eV) |
| --- | --- | --- |
| 1 | C1-S2-C3-O4 65°; S2-C3-O4-C5 76°; C3-O4-C5-O6 9°; O4-C5-C7-S8 91°; C5-C7-S8-C9 61° | 0.000 |
| 2 | C1-S2-C3-O4 77°; S2-C3-O4-C5 -102°; C3-O4-C5-O6 -8°; O4-C5-C7-S8 -75°; C5-C7-S8-C9 75° | 0.030 |
| 3 | C1-S2-C3-O4 72°; S2-C3-O4-C5 -109°; C3-O4-C5-O6 -4°; O4-C5-C7-S8 -115°; C5-C7-S8-C9 -71° | 0.031 |
| 4 | C1-S2-C3-O4 -72°; S2-C3-O4-C5 174°; C3-O4-C5-O6 -3°; O4-C5-C7-S8 -111°; C5-C7-S8-C9 -70° | 0.109 |

COC(=O)c1cccc2ccncc12:

| conformer | shape | energy above the lowest (eV) |
| --- | --- | --- |
| 1 | C1-O2-C3-O4 -1°; O2-C3-C5-C6 -25° | 0.000 |
| 2 | C1-O2-C3-O4 -1°; O2-C3-C5-C6 152° | 0.032 |